# Bonds broken and formed (computed, isolated molecules, 298.15 K, bond dissociation enthalpies in kcal/mol, ±0.6 kcal/mol)

NCN1CC(C=O)CC1=O + hydrogen fluoride, F -> O=CF + NCN1CCCC1=O: ΔH -1.5 kcal/mol
  broken: C-C in NCN1CC(C=O)CC1=O 80.9, F-H in hydrogen fluoride, F 136.3
  formed: C-F in O=CF 120.5, C-H in NCN1CCCC1=O 98.2

NCC(=O)C=CCCc1ccccc1 + hydrogen fluoride, F -> NCC(=O)F + C=CCCc1ccccc1: ΔH 1.2 kcal/mol
  broken: C-C in NCC(=O)C=CCCc1ccccc1 96.9, F-H in hydrogen fluoride, F 136.3
  formed: C-F in NCC(=O)F 120.9, C-H in C=CCCc1ccccc1 111.1

CC(=O)Oc1cc(C(N)=O)on1 + hydrogen chloride, Cl -> chloromethane, CCl + NC(=O)c1cc(OC=O)no1: ΔH 15.6 kcal/mol
  broken: C-C in CC(=O)Oc1cc(C(N)=O)on1 95.0, Cl-H in hydrogen chloride, Cl 103.0
  formed: C-Cl in chloromethane, CCl 83.6, C-H in NC(=O)c1cc(OC=O)no1 98.8